Bonds broken and formed (calculated, gas phase, 298.15 K, bond dissociation enthalpies in kcal/mol, ±0.5 kcal/mol):

O=C(O)C1CCCCO1 + hydrogen fluoride (F) -> FC1CCCCO1 + formic acid (O=CO)
Broken: C-C in O=C(O)C1CCCCO1 88.8, F-H in hydrogen fluoride (F) 136.3
Formed: C-F in FC1CCCCO1 118.5, C-H in formic acid (O=CO) 98.4
ΔH = 225.1 - 216.9 = 8.2 kcal/mol

O=CC1CCCC(Br)O1 + hydrogen sulfide (S) -> O=CC1CCCC(S)O1 + hydrogen bromide (Br)
Broken: C-Br in O=CC1CCCC(Br)O1 70.9, S-H in hydrogen sulfide (S) 90.9
Formed: C-S in O=CC1CCCC(S)O1 73.1, Br-H in hydrogen bromide (Br) 87.2
ΔH = 161.8 - 160.3 = 1.5 kcal/mol

O=CC1CCCC(C=O)O1 + bromine (BrBr) -> O=CC1CCCC(Br)O1 + O=CBr
Broken: C-C in O=CC1CCCC(C=O)O1 79.7, Br-Br in bromine (BrBr) 46.0
Formed: C-Br in O=CC1CCCC(Br)O1 70.9, C-Br in O=CBr 67.7
ΔH = 125.7 - 138.6 = -12.9 kcal/mol